Isomers (computed, isolated molecules, 298.15 K):

C13H16O2 (±0.011 eV):

| isomer | enthalpy above the lowest of these (eV) |
| --- | --- |
| C=CO[C@H](/C=C/OC)Cc1ccccc1 | 0.000 |
| C=CO[C@H](/C=C\OC)Cc1ccccc1 | 0.045 |

C14H14BrN7O2 (±0.015 eV):

| isomer | enthalpy above the lowest of these (eV) |
| --- | --- |
| CC(=O)NN(C(=O)Nc1cccnc1)[C@]1(C)c2nnncc2[C@H]1Br | 0.000 |
| CC(=O)NN(C(=O)Nc1cccnc1)[C@]1(C)c2nnncc2[C@@H]1Br | 0.016 |

C5H8OS (±0.007 eV):

| isomer | enthalpy above the lowest of these (eV) |
| --- | --- |
| C=CC[C@H]1O[C@@H]1S | 0.000 |
| C=CC[C@H]1O[C@H]1S | 0.048 |

C5H5NO4 (±0.02 eV):

| isomer | enthalpy above the lowest of these (eV) |
| --- | --- |
| O=C(O)Cc1cc(O)on1 | 0.000 |
| N#CCOC(=O)[C@H](O)C=O | 0.066 |
| N#C[C@H](O)C(=O)OCC=O | 0.079 |
| O=C(O)c1cc(CO)no1 | 0.394 |
| O=[N+]([O-])c1cocc1CO | 2.835 |
| O=[N+]([O-])c1ccc(CO)o1 | 2.902 |
| COc1ccc([N+](=O)[O-])o1 | 3.186 |
| COc1cocc1[N+](=O)[O-] | 3.464 |

C20H17N3O (±0.015 eV):

| isomer | enthalpy above the lowest of these (eV) |
| --- | --- |
| CN(C)c1cc(/N=C/c2ccc3ocnc3c2)c2ccccc2c1 | 0.000 |
| CN(C)c1cc(/N=C\c2ccc3ocnc3c2)c2ccccc2c1 | 0.198 |

C8H14O3 (±0.02 eV):

| isomer | enthalpy above the lowest of these (eV) |
| --- | --- |
| COC(=O)CCC(=O)C(C)C | 0.000 |
| COC(=O)CC(=O)C(C)(C)C | 0.117 |
| CC(C)C(=O)CCC(=O)CO | 0.373 |
| CC(C)(C)C(=O)CC(=O)CO | 0.456 |
| C=CCOC(=O)[C@H](O)C(C)C | 0.723 |
| CC[C@H](O)C(=O)OCC1CC1 | 0.978 |
| CCCOC(=O)[C@H](O)C1CC1 | 0.991 |
| COCC(=O)CC(=O)C(C)C | 1.027 |

C12H14N2Si (±0.03 eV):

| isomer | enthalpy above the lowest of these (eV) |
| --- | --- |
| C=C[C@H](N/C=C/[SiH3])c1ccc(C#N)cc1 | 0.000 |
| C=C[C@H]([SiH3])N/C=C/c1ccc(C#N)cc1 | 0.094 |

C5H10BNO4 (±0.009 eV):

| isomer | enthalpy above the lowest of these (eV) |
| --- | --- |
| CC(=O)NCO/C=C\B(O)O | 0.000 |
| CC(=O)NCO/C=C/B(O)O | 0.082 |